A relaxed molecule, calculated positions (Å). Atoms in no particular order

atom x y z
H1 -0.029 -4.808 -0.340
O2 1.031 2.225 -0.563
C3 0.151 1.810 0.391
H4 2.491 3.692 -0.656
N5 -0.761 -1.709 -0.742
H6 -1.681 -1.872 -1.108
O7 1.052 -2.499 0.337
C8 1.747 3.251 -0.019
C9 0.291 2.555 1.517
C10 -0.056 -2.697 -0.127
C11 -0.741 -4.039 -0.053
H12 -1.624 -4.102 -0.684
H13 -1.031 -4.220 0.981
H14 -0.762 1.251 -1.936
H15 -0.277 2.445 2.423
H16 -1.457 0.437 0.792
C17 -0.245 -0.388 -0.856
C18 1.339 3.495 1.247
H19 1.730 4.247 1.907
C20 -0.725 0.694 0.038
H21 0.778 -0.333 -1.198
N22 -1.222 0.562 -1.351

SMILES: CC(=O)N[C@H]1N[C@@H]1c1ccco1